# Calculated tautomeric equilibria (isolated molecules, 298.15 K, from a machine-learned potential, ±0.03 eV)

{"tautomer_a": "CN(C)C=C(O)c1cccc(-c2ccccc2)c1", "tautomer_b": "CN(C)CC(=O)c1cccc(-c2ccccc2)c1", "delta_h_a_to_b_ev": -0.248, "delta_g_a_to_b_ev": -0.241}
{"tautomer_a": "COC(=O)COC(O)C(=N)C(C)=O", "tautomer_b": "COC(=O)COC(=O)C(N)C(C)=O", "delta_h_a_to_b_ev": -0.794, "delta_g_a_to_b_ev": -0.795}
{"tautomer_a": "C=C(O)C(N)=C(O)OCC(=O)OC", "tautomer_b": "COC(=O)COC(=O)C(N)C(C)=O", "delta_h_a_to_b_ev": -1.356, "delta_g_a_to_b_ev": -1.405}
{"tautomer_a": "COC(=O)COC(=O)C(=N)C(C)O", "tautomer_b": "COC(=O)COC(=O)C(N)C(C)=O", "delta_h_a_to_b_ev": -0.379, "delta_g_a_to_b_ev": -0.388}
{"tautomer_a": "CC(O)=C1C=C(NS(=O)(=O)c2nnon2)C=N1", "tautomer_b": "CC(=O)c1cc(NS(=O)(=O)c2nnon2)c[nH]1", "delta_h_a_to_b_ev": -0.641, "delta_g_a_to_b_ev": -0.673}
{"tautomer_a": "CC(=O)C1C=C(NS(=O)(=O)c2nnon2)C=N1", "tautomer_b": "CC(=O)c1cc(NS(=O)(=O)c2nnon2)c[nH]1", "delta_h_a_to_b_ev": -1.010, "delta_g_a_to_b_ev": -1.013}
{"tautomer_a": "C=C(O)C1C=C(NS(=O)(=O)c2nnon2)C=N1", "tautomer_b": "CC(=O)c1cc(NS(=O)(=O)c2nnon2)c[nH]1", "delta_h_a_to_b_ev": -1.432, "delta_g_a_to_b_ev": -1.476}
{"tautomer_a": "C=C(O)c1cc(NS(=O)(=O)c2nnon2)c[nH]1", "tautomer_b": "CC(=O)c1cc(NS(=O)(=O)c2nnon2)c[nH]1", "delta_h_a_to_b_ev": -0.622, "delta_g_a_to_b_ev": -0.646}
{"tautomer_a": "C=C(O)Oc1cccc(CCC(C)C)c1", "tautomer_b": "CC(=O)Oc1cccc(CCC(C)C)c1", "delta_h_a_to_b_ev": -1.102, "delta_g_a_to_b_ev": -1.128}